A distorted molecule, computed positions (Å) and forces (eV/Å, ±0.009). Atoms in the order of the SMILES, hydrogens last

## O=[N+]([O-])c1ccc(CCO)s1

Energy above the relaxed shape: 1.123 eV

atom,x (Å),y (Å),z (Å),Fx (eV/Å),Fy (eV/Å),Fz (eV/Å)
O1,2.126,-0.825,-3.368,0.767,0.726,3.167
N2,2.629,-0.545,-2.180,0.449,-1.237,-6.214
O3,3.809,-0.365,-2.031,1.151,0.340,0.664
C4,1.785,-0.492,-1.151,-4.377,-0.249,1.987
C5,2.015,-0.208,0.154,1.305,0.404,-0.367
C6,0.883,-0.175,0.947,-0.983,-0.919,-1.166
C7,-0.259,-0.537,0.284,-1.375,0.568,-0.854
C8,-1.723,-0.483,0.798,0.397,-4.383,-0.133
C9,-2.391,0.801,0.648,-1.127,1.338,-0.539
O10,-1.779,1.806,1.406,3.643,1.047,-1.795
S11,0.068,-0.792,-1.406,0.489,0.011,0.346
H12,3.013,0.018,0.424,0.696,0.172,0.636
H13,0.807,-0.029,1.958,0.364,0.591,2.303
H14,-1.757,-0.795,1.877,0.289,0.245,-0.935
H15,-2.349,-1.322,0.221,1.304,1.736,1.122
H16,-3.414,0.790,1.026,-0.009,-0.402,-0.220
H17,-2.410,1.051,-0.418,-0.196,0.247,-0.009
H18,-0.871,1.966,0.892,-2.787,-0.233,2.007